## Bond strengths of COC1CCC(CN)N1 (calculated, gas phase, 298.15 K, ±0.5 kcal/mol)

bond	radicals formed	bond dissociation enthalpy (kcal/mol)
N-H	COC1CCC(C[NH])N1 + hydrogen atom, [H]	100.3
C-H	COC1[CH]CC(CN)N1 + hydrogen atom, [H]	100.1
C-H	COC1C[CH]C(CN)N1 + hydrogen atom, [H]	98.0
N-H	COC1CCC(CN)[N]1 + hydrogen atom, [H]	96.7
C-H	[CH2]OC1CCC(CN)N1 + hydrogen atom, [H]	95.9
C-H	CO[C]1CCC(CN)N1 + hydrogen atom, [H]	94.7
C-H	COC1CC[C](CN)N1 + hydrogen atom, [H]	92.0
C-H	COC1CCC([CH]N)N1 + hydrogen atom, [H]	91.9
C-N	[CH2]C1CCC(OC)N1 + amino radical, [NH2]	87.2
C-O	methoxy radical, C[O] + NCC1CC[CH]N1	85.0
C-O	methyl radical, [CH3] + NCC1CCC([O])N1	81.7
C-C	COC1CC[CH]N1 + [CH2]N	77.7